# Electron affinities of radicals, calculated (gas phase, 298.15 K, from a machine-learned potential, ±2 kJ/mol)

radical	anion	electron affinity (kJ/mol)
C=C(C)[C](N)C(=O)NC	C=C(C)[C-](N)C(=O)NC	119
CC(=O)OCC(C)(C)[NH]	CC(=O)OCC(C)(C)[NH-]	121
CN(C)C[CH]C#N	CN(C)C[CH-]C#N	157
C=C(C)C([NH])C(=O)NC	C=C(C)C([NH-])C(=O)NC	161
CC(=O)C1(C#N)CC[N]1	CC(=O)C1(C#N)CC[N-]1	190
[CH2]C(=O)OCC(C)(C)N	[CH2-]C(=O)OCC(C)(C)N	192
[CH2]S(=O)c1cccs1	[CH2-]S(=O)c1cccs1	211
[CH2]C(=O)C1(C#N)CCN1	[CH2-]C(=O)C1(C#N)CCN1	252
C=C(C)C(N)C(=O)[N]C	C=C(C)C(N)C(=O)[N-]C	277